## Calculated bond dissociation enthalpies (isolated molecules, 298.15 K, some bonds left out, ±2 kJ/mol)

### Cc1ccc2cccc(C(=O)O)c2c1

| bond | radicals formed | bond dissociation enthalpy (kJ/mol) |
| --- | --- | --- |
| C-H | Cc1ccc2c[c]cc(C(=O)O)c2c1 + hydrogen atom ([H]) | 474.1 |
| C-H | Cc1c[c]c2cccc(C(=O)O)c2c1 + hydrogen atom ([H]) | 472.7 |
| C-H | Cc1ccc2cc[c]c(C(=O)O)c2c1 + hydrogen atom ([H]) | 472.6 |
| C-H | Cc1ccc2[c]ccc(C(=O)O)c2c1 + hydrogen atom ([H]) | 472.4 |
| C-H | Cc1[c]cc2cccc(C(=O)O)c2c1 + hydrogen atom ([H]) | 471.4 |
| C-H | Cc1[c]c2c(C(=O)O)cccc2cc1 + hydrogen atom ([H]) | 469.4 |
| O-H | Cc1ccc2cccc(C([O])=O)c2c1 + hydrogen atom ([H]) | 452.0 |
| C-O | Cc1ccc2cccc([C]=O)c2c1 + hydroxyl radical ([OH]) | 448.2 |
| C-C | Cc1ccc2ccc[c]c2c1 + O=[C]O | 438.1 |
| C-C | methyl radical ([CH3]) + O=C(O)c1cccc2cc[c]cc12 | 433.6 |
| C-H | [CH2]c1ccc2cccc(C(=O)O)c2c1 + hydrogen atom ([H]) | 371.2 |

### Cc1ccc(CC(=O)C(=O)O)cc1

| bond | radicals formed | bond dissociation enthalpy (kJ/mol) |
| --- | --- | --- |
| C-H | Cc1c[c]c(CC(=O)C(=O)O)cc1 + hydrogen atom ([H]) | 472.6 |
| C-H | Cc1[c]cc(CC(=O)C(=O)O)cc1 + hydrogen atom ([H]) | 471.7 |
| C-O | Cc1ccc(CC(=O)[C]=O)cc1 + hydroxyl radical ([OH]) | 449.1 |
| C-C | methyl radical ([CH3]) + O=C(O)C(=O)Cc1cc[c]cc1 | 433.8 |
| C-C | Cc1cc[c]cc1 + [CH2]C(=O)C(=O)O | 400.7 |
| C-H | [CH2]c1ccc(CC(=O)C(=O)O)cc1 + hydrogen atom ([H]) | 374.4 |
| C-C | Cc1ccc(C[C]=O)cc1 + O=[C]O | 341.4 |
| C-H | Cc1ccc([CH]C(=O)C(=O)O)cc1 + hydrogen atom ([H]) | 335.6 |
| C-C | [CH2]c1ccc(C)cc1 + O=[C]C(=O)O | 316.6 |

### Cc1ccc(S(=O)(=O)c2cnsc2)c(C(N)=O)c1

| bond | radicals formed | bond dissociation enthalpy (kJ/mol) |
| --- | --- | --- |
| C-H | Cc1ccc(S(=O)(=O)c2[c]snc2)c(C(N)=O)c1 + hydrogen atom ([H]) | 496.9 |
| C-H | Cc1c[c]c(S(=O)(=O)c2cnsc2)c(C(N)=O)c1 + hydrogen atom ([H]) | 478.9 |
| C-H | Cc1[c]cc(S(=O)(=O)c2cnsc2)c(C(N)=O)c1 + hydrogen atom ([H]) | 473.9 |
| C-H | Cc1[c]c(C(N)=O)c(S(=O)(=O)c2cnsc2)cc1 + hydrogen atom ([H]) | 470.5 |
| N-H | Cc1ccc(S(=O)(=O)c2cnsc2)c(C([NH])=O)c1 + hydrogen atom ([H]) | 467.6 |
| C-H | Cc1ccc(S(=O)(=O)c2[c]nsc2)c(C(N)=O)c1 + hydrogen atom ([H]) | 467.2 |
| C-C | methyl radical ([CH3]) + NC(=O)c1c[c]ccc1S(=O)(=O)c1cnsc1 | 437.4 |
| C-C | Cc1c[c]c(S(=O)(=O)c2cnsc2)cc1 + N[C]=O | 416.4 |
| C-N | Cc1ccc(S(=O)(=O)c2cnsc2)c([C]=O)c1 + amino radical ([NH2]) | 412.6 |
| C-H | [CH2]c1ccc(S(=O)(=O)c2cnsc2)c(C(N)=O)c1 + hydrogen atom ([H]) | 376.2 |
| C-S | Cc1ccc([S](=O)=O)c(C(N)=O)c1 + [c]1cnsc1 | 355.4 |
| C-S | Cc1cc[c]c(C(N)=O)c1 + O=[S](=O)c1cnsc1 | 334.3 |

### CC(=N)OCc1ccc(C)cc1

| bond | radicals formed | bond dissociation enthalpy (kJ/mol) |
| --- | --- | --- |
| C-H | CC(=N)OCc1[c]cc(C)cc1 + hydrogen atom ([H]) | 470.9 |
| C-H | CC(=N)OCc1c[c]c(C)cc1 + hydrogen atom ([H]) | 470.4 |
| C-C | CC(=N)OCc1cc[c]cc1 + methyl radical ([CH3]) | 431.6 |
| C-C | [CH2]OC(C)=N + Cc1cc[c]cc1 | 424.8 |
| N-H | CC(=[N])OCc1ccc(C)cc1 + hydrogen atom ([H]) | 409.6 |
| C-O | C[C]=N + Cc1ccc(C[O])cc1 | 408.7 |
| C-H | [CH2]C(=N)OCc1ccc(C)cc1 + hydrogen atom ([H]) | 402.7 |
| C-C | methyl radical ([CH3]) + Cc1ccc(CO[C]=N)cc1 | 396.3 |
| C-H | [CH2]c1ccc(COC(C)=N)cc1 + hydrogen atom ([H]) | 373.5 |
| C-H | CC(=N)O[CH]c1ccc(C)cc1 + hydrogen atom ([H]) | 357.9 |
| C-O | CC(=N)[O] + [CH2]c1ccc(C)cc1 | 279.2 |